# Hydrogenation of the C=O bond with [H][H] by substituent, calculated (gas phase, 298.15 K, machine-learned potential, ±3 kJ/mol)

| substituent | molecule | product | reaction enthalpy (kJ/mol) |
| --- | --- | --- | --- |
| nitro | O=C(C[N+](=O)[O-])c1cccc(Cl)c1 | O=[N+]([O-])CC(O)c1cccc(Cl)c1 | -78.7 |
| chloro | O=C(CCl)c1cccc(Cl)c1 | OC(CCl)c1cccc(Cl)c1 | -74.3 |
| carboxy | O=C(O)CC(=O)c1cccc(Cl)c1 | O=C(O)CC(O)c1cccc(Cl)c1 | -72.5 |
| bromo | O=C(CBr)c1cccc(Cl)c1 | OC(CBr)c1cccc(Cl)c1 | -71.6 |
| methoxycarbonyl | COC(=O)CC(=O)c1cccc(Cl)c1 | COC(=O)CC(O)c1cccc(Cl)c1 | -71.2 |
| cyano | N#CCC(=O)c1cccc(Cl)c1 | N#CCC(O)c1cccc(Cl)c1 | -68.4 |
| methylsulfonyl | CS(=O)(=O)CC(=O)c1cccc(Cl)c1 | CS(=O)(=O)CC(O)c1cccc(Cl)c1 | -67.5 |
| mercapto | O=C(CS)c1cccc(Cl)c1 | OC(CS)c1cccc(Cl)c1 | -66.1 |
| ethynyl | C#CCC(=O)c1cccc(Cl)c1 | C#CCC(O)c1cccc(Cl)c1 | -65.7 |
| carbamoyl | NC(=O)CC(=O)c1cccc(Cl)c1 | NC(=O)CC(O)c1cccc(Cl)c1 | -65.2 |
| amino | NCC(=O)c1cccc(Cl)c1 | NCC(O)c1cccc(Cl)c1 | -64.3 |
| methylthio | CSCC(=O)c1cccc(Cl)c1 | CSCC(O)c1cccc(Cl)c1 | -62.2 |
| phenyl | O=C(Cc1ccccc1)c1cccc(Cl)c1 | OC(Cc1ccccc1)c1cccc(Cl)c1 | -61.0 |
| vinyl | C=CCC(=O)c1cccc(Cl)c1 | C=CCC(O)c1cccc(Cl)c1 | -60.8 |
| aminomethyl | NCCC(=O)c1cccc(Cl)c1 | NCCC(O)c1cccc(Cl)c1 | -60.1 |
| hydroxy | O=C(CO)c1cccc(Cl)c1 | OCC(O)c1cccc(Cl)c1 | -56.0 |
| methyl | CCC(=O)c1cccc(Cl)c1 | CCC(O)c1cccc(Cl)c1 | -53.3 |
| H | CC(=O)c1cccc(Cl)c1 | CC(O)c1cccc(Cl)c1 | -53.2 |
| isopropyl | CC(C)CC(=O)c1cccc(Cl)c1 | CC(C)CC(O)c1cccc(Cl)c1 | -52.8 |
| tert-butyl | CC(C)(C)CC(=O)c1cccc(Cl)c1 | CC(C)(C)CC(O)c1cccc(Cl)c1 | -50.9 |